Reaction thermochemistry (calculated, isolated molecules, 298.15 K, from a machine-learned potential, ±0.03 eV):

reaction: ΔH (eV); Gibbs energy of reaction (eV); log10 K
C[Si](C)(C)C(Cl)CCO + Cl → C[Si](C)(C)CCCO + ClCl: 1.326; 1.285; -21.7
N#CC1CC(=O)N(Cl)C1Cl + Cl → N#CC1CC(=O)N(Cl)C1 + ClCl: 1.285; 1.256; -21.2
O=[N+]([O-])CC(CO)c1ccncc1Cl + Cl → O=[N+]([O-])CC(CO)c1ccncc1 + ClCl: 1.247; 1.179; -19.9
Sc1ccc(Cl)nc1 + Br → Sc1ccc(Br)nc1 + Cl: -0.026; -0.026; 0.4
CC(=O)Nc1oc(C#N)c(N)c1[N+](=O)[O-] + O → CC(=O)Nc1cc(N)c(C#N)o1 + O[N+](=O)[O-]: 1.218; 1.111; -18.8
NCc1nc(C#CC#CF)oc1[N+](=O)[O-] + O → NCc1coc(C#CC#CF)n1 + O[N+](=O)[O-]: 0.962; 0.899; -15.2
CC(C)Cc1ccc(Cl)cc1 + Cl → CC(C)Cc1ccccc1 + ClCl: 1.282; 1.261; -21.3
CC(=O)NC1CC(Cl)(Cc2ccccc2)CO1 + Cl → CC(=O)NC1CC(Cc2ccccc2)CO1 + ClCl: 1.350; 1.303; -22.0